Geometry, computed (gas phase, Å, at the energy minimum)

15
C6H5F2NO
C 0.40 -0.62 0.31
C 0.37 1.25 -1.49
C -0.30 0.63 -0.30
F 0.76 0.28 -2.36
C 0.90 -0.53 2.92
N -0.80 -1.38 -0.07
H 1.10 -0.49 3.96
H -1.06 -2.34 0.06
O -2.52 -0.21 -1.18
H -0.56 1.39 0.43
F 1.50 1.90 -1.10
C -1.46 -0.32 -0.64
H -0.27 1.94 -2.02
C 0.67 -0.57 1.74
H 1.28 -0.93 -0.24
SMILES: C#C[C@H]1NC(=O)[C@@H]1C(F)F

35
C13H19NO2
H -0.13 -4.28 -2.18
H 1.23 -3.33 -0.36
H -3.13 -3.75 -2.99
H 1.87 2.98 1.16
H -2.57 -0.76 -2.18
N 0.57 1.35 1.52
C 0.81 2.78 1.32
C -0.38 -3.30 -1.78
O -1.43 2.06 3.36
H -1.55 4.06 3.52
H 2.24 -0.72 -1.39
H 0.86 3.34 3.40
H 3.36 0.63 -1.64
C 0.10 -1.51 -0.23
C -1.74 -1.33 -1.78
H 0.40 -1.08 1.86
C -1.45 -2.59 -2.31
C 0.28 3.58 2.50
H -1.21 0.18 -0.35
H -1.72 -3.85 -4.04
C -1.19 3.33 2.80
C -2.30 -3.18 -3.41
C 2.83 0.05 -0.89
H 0.43 4.64 2.29
C 0.93 -0.95 0.91
H -2.72 -2.39 -4.04
H -0.89 1.44 2.84
C -0.97 -0.80 -0.75
H 3.55 -0.40 -0.21
C 0.39 -2.77 -0.76
O 2.00 0.98 -0.21
H -1.77 3.46 1.87
H 1.87 -1.49 0.98
H 0.29 3.09 0.41
C 1.17 0.53 0.77
SMILES: CO/C(Cc1ccc(C)cc1)=N\CCCO

23
C12H9FO
C 2.35 -0.46 -1.49
C -1.64 0.98 1.22
C -1.11 -1.37 0.71
H -0.63 -3.44 0.31
C 0.84 1.64 -0.40
C -0.77 -0.04 0.57
C -0.33 -2.41 0.16
H 1.41 -2.88 -0.98
C 2.74 0.84 -1.69
H 0.29 2.47 0.01
H -2.00 -1.64 1.26
C 0.79 -2.10 -0.55
H 2.92 -1.27 -1.91
H -3.56 0.05 0.87
O -1.27 2.12 1.42
H -3.56 1.46 1.96
C 1.18 -0.75 -0.74
C 0.41 0.30 -0.17
F 2.36 3.12 -1.35
H 3.63 1.09 -2.26
C 1.96 1.86 -1.14
C -3.03 0.56 1.66
H -2.97 -0.11 2.52
SMILES: CC(=O)c1cccc2ccc(F)cc12

12
C5H4FNO
H -0.68 1.58 -1.92
F -2.71 0.51 -0.69
H 2.97 0.24 -0.20
C 1.17 -0.10 0.16
C -0.43 0.91 -1.10
O 2.48 -0.30 0.43
C -1.11 -0.57 0.66
C -1.43 0.29 -0.38
H -1.89 -1.06 1.22
H 0.55 -1.43 1.73
C 0.23 -0.78 0.94
N 0.86 0.71 -0.83
SMILES: Oc1ccc(F)cn1

15
C3H8BNO2
H 1.21 -1.68 -0.37
H 0.91 2.75 0.29
C 0.28 -1.18 -0.09
H -0.02 -1.59 0.88
C 0.70 2.29 1.25
H 1.54 2.48 1.93
H 0.27 0.25 2.00
H -0.18 2.76 1.69
N 0.54 0.25 -0.03
B -0.77 -1.47 -1.23
O -1.09 -0.51 -2.13
H -1.95 -2.76 -2.06
H -0.59 0.29 -1.92
C 0.49 0.83 1.10
O -1.35 -2.71 -1.31
SMILES: C/C=N/CB(O)O

30
C7H16N2O4S
H -0.89 2.09 0.93
H -1.22 -4.75 0.60
H -2.32 -1.95 1.15
S 1.09 3.22 -0.95
C -0.57 1.37 0.19
H -0.19 -0.09 1.55
O 2.48 3.41 -1.22
H -2.30 -2.74 -0.43
H -1.27 -3.97 2.18
H -1.21 1.49 -0.69
N -0.77 0.03 0.72
C -1.80 -2.68 0.54
H 1.46 4.79 0.58
O 0.10 3.37 -1.98
H 1.35 -1.58 -1.41
H -0.98 -0.89 -1.12
C -1.76 -4.03 1.21
C 0.88 1.62 -0.21
H -0.12 4.82 0.01
O -0.45 -2.26 0.33
O 1.96 -1.00 0.48
C 1.12 -0.83 -0.65
H 2.43 0.69 -1.41
C 1.36 0.56 -1.21
H 1.52 1.63 0.67
C -0.34 -0.98 -0.23
H 0.82 0.67 -2.14
H 1.72 -1.85 0.87
H -2.77 -4.40 1.36
N 0.67 4.24 0.28
SMILES: CCO[C@H]1NC[C@H](S(N)(=O)=O)C[C@H]1O